# Calculated bond dissociation enthalpy by substituent (gas phase, 298.15 K, ±2 kJ/mol)

{"substituent": "ethyl", "molecule": "CCc1cc(CN)n[nH]1", "product": "CCc1[c]c(CN)n[nH]1 + [H]", "bond_dissociation_enthalpy_kj_per_mol": 502}
{"substituent": "cyclopropyl", "molecule": "NCc1cc(C2CC2)[nH]n1", "product": "NCc1[c]c(C2CC2)[nH]n1 + [H]", "bond_dissociation_enthalpy_kj_per_mol": 502}
{"substituent": "dimethylamino", "molecule": "CN(C)c1cc(CN)n[nH]1", "product": "CN(C)c1[c]c(CN)n[nH]1 + [H]", "bond_dissociation_enthalpy_kj_per_mol": 503}
{"substituent": "amino", "molecule": "NCc1cc(N)[nH]n1", "product": "NCc1[c]c(N)[nH]n1 + [H]", "bond_dissociation_enthalpy_kj_per_mol": 504}
{"substituent": "methoxy", "molecule": "COc1cc(CN)n[nH]1", "product": "COc1[c]c(CN)n[nH]1 + [H]", "bond_dissociation_enthalpy_kj_per_mol": 505}
{"substituent": "acetyl", "molecule": "CC(=O)c1cc(CN)n[nH]1", "product": "CC(=O)c1[c]c(CN)n[nH]1 + [H]", "bond_dissociation_enthalpy_kj_per_mol": 505}
{"substituent": "formyl", "molecule": "NCc1cc(C=O)[nH]n1", "product": "NCc1[c]c(C=O)[nH]n1 + [H]", "bond_dissociation_enthalpy_kj_per_mol": 507}
{"substituent": "bromo", "molecule": "NCc1cc(Br)[nH]n1", "product": "NCc1[c]c(Br)[nH]n1 + [H]", "bond_dissociation_enthalpy_kj_per_mol": 508}

{"substituent": "acetyl", "molecule": "CC(=O)C(C)CC(F)(F)F", "product": "C[CH]C(C)=O + [CH2]C(F)(F)F", "bond_dissociation_enthalpy_kj_per_mol": 347}
{"substituent": "carboxy", "molecule": "CC(CC(F)(F)F)C(=O)O", "product": "C[CH]C(=O)O + [CH2]C(F)(F)F", "bond_dissociation_enthalpy_kj_per_mol": 352}
{"substituent": "mercapto", "molecule": "CC(S)CC(F)(F)F", "product": "C[CH]S + [CH2]C(F)(F)F", "bond_dissociation_enthalpy_kj_per_mol": 356}
{"substituent": "nitro", "molecule": "CC(CC(F)(F)F)[N+](=O)[O-]", "product": "C[CH][N+](=O)[O-] + [CH2]C(F)(F)F", "bond_dissociation_enthalpy_kj_per_mol": 364}
{"substituent": "tert-butyl", "molecule": "CC(CC(F)(F)F)C(C)(C)C", "product": "C[CH]C(C)(C)C + [CH2]C(F)(F)F", "bond_dissociation_enthalpy_kj_per_mol": 373}
{"substituent": "bromo", "molecule": "CC(Br)CC(F)(F)F", "product": "C[CH]Br + [CH2]C(F)(F)F", "bond_dissociation_enthalpy_kj_per_mol": 376}
{"substituent": "acetoxy", "molecule": "CC(=O)OC(C)CC(F)(F)F", "product": "C[CH]OC(C)=O + [CH2]C(F)(F)F", "bond_dissociation_enthalpy_kj_per_mol": 379}
{"substituent": "hydroxymethyl", "molecule": "CC(CO)CC(F)(F)F", "product": "C[CH]CO + [CH2]C(F)(F)F", "bond_dissociation_enthalpy_kj_per_mol": 383}